# Proton affinities, computed (isolated molecules, 298.15 K, ±2 kJ/mol)

## C#Cc1cc(S)n[nH]1

| ion formed | atom | proton affinity (kJ/mol) |
| --- | --- | --- |
| C#Cc1cc(S)[nH+][nH]1 | N | 886 |
| C#Cc1cc([SH2+])n[nH]1 | S | 781 |

## C#Cc1cc(SC)[nH]n1

| ion formed | atom | proton affinity (kJ/mol) |
| --- | --- | --- |
| C#Cc1cc(SC)[nH][nH+]1 | N | 911 |
| C#Cc1cc([SH+]C)[nH]n1 | S | 789 |

## C#Cc1cc([N+](=O)[O-])[nH]n1

| ion formed | atom | proton affinity (kJ/mol) |
| --- | --- | --- |
| C#Cc1cc([N+](=O)[O-])[nH][nH+]1 | N | 829 |

## C#Cc1cc([N+](=O)[O-])n[nH]1

| ion formed | atom | proton affinity (kJ/mol) |
| --- | --- | --- |
| C#Cc1cc([N+](=O)[O-])[nH+][nH]1 | N | 826 |

## C=Cc1cc(Br)n[nH]1

| ion formed | atom | proton affinity (kJ/mol) |
| --- | --- | --- |
| C=Cc1cc(Br)[nH+][nH]1 | N | 892 |

## C=Cc1cc(C#N)n[nH]1

| ion formed | atom | proton affinity (kJ/mol) |
| --- | --- | --- |
| C=Cc1cc(C#N)[nH+][nH]1 | N | 849 |
| C=Cc1cc(C#[NH+])n[nH]1 | N | 814 |

## C=Cc1cc(C(C)(C)C)[nH]n1

| ion formed | atom | proton affinity (kJ/mol) |
| --- | --- | --- |
| C=Cc1cc(C(C)(C)C)[nH][nH+]1 | N | 938 |

## C=Cc1cc(C(C)=O)[nH]n1

| ion formed | atom | proton affinity (kJ/mol) |
| --- | --- | --- |
| C=Cc1cc(C(C)=O)[nH][nH+]1 | N | 894 |

## C=Cc1cc(C(C)C)[nH]n1

| ion formed | atom | proton affinity (kJ/mol) |
| --- | --- | --- |
| C=Cc1cc(C(C)C)[nH][nH+]1 | N | 934 |

## C=Cc1cc(C(C)C)n[nH]1

| ion formed | atom | proton affinity (kJ/mol) |
| --- | --- | --- |
| C=Cc1cc(C(C)C)[nH+][nH]1 | N | 934 |

## C=Cc1cc(C=C)[nH]n1

| ion formed | atom | proton affinity (kJ/mol) |
| --- | --- | --- |
| C=Cc1cc(C=C)[nH+][nH]1 | N | 921 |

## C=Cc1cc(C=O)n[nH]1

| ion formed | atom | proton affinity (kJ/mol) |
| --- | --- | --- |
| C=Cc1cc(C=O)[nH+][nH]1 | N | 882 |
| C=Cc1cc(C=[OH+])n[nH]1 | O | 849 |